Calculated conformers (isolated molecules, atoms numbered as in the SMILES, hydrogens last, machine-learned potential, ±0.1 kcal/mol)

**C=C[C@@H]1[C@@H]2OCC[C@H](/C=N\OC#Cc3c[nH]cn3)[C@H]2[C@H]1B(O)O**

conformer: shape | ΔE (kcal/mol)
- 1: C1-C2-C3-C4 -136°; C7-C8-C9-N10 107°; C9-N10-O11-C12 102°; C19-C20-B21-O22 -118°; C20-B21-O22-H40 173°; C3 on C4 equatorial; C9 on C8 equatorial; C20 on C19 equatorial; hydrogen bond O22-H···N18 2.08 Å; hydrogen bond O23-H···N18 2.13 Å | 0.00
- 2: C1-C2-C3-C4 -136°; C7-C8-C9-N10 167°; C9-N10-O11-C12 123°; C19-C20-B21-O22 -161°; C20-B21-O22-H40 18°; C3 on C4 equatorial; C9 on C8 equatorial; C20 on C19 equatorial; hydrogen bond O22-H···N18 1.90 Å | 1.07
- 3: C1-C2-C3-C4 -135°; C7-C8-C9-N10 89°; C9-N10-O11-C12 100°; C19-C20-B21-O22 129°; C20-B21-O22-H40 0°; C3 on C4 equatorial; C9 on C8 equatorial; C20 on C19 equatorial; hydrogen bond O23-H···N18 1.86 Å | 2.67
- 4: C1-C2-C3-C4 -137°; C7-C8-C9-N10 82°; C9-N10-O11-C12 -175°; C19-C20-B21-O22 26°; C20-B21-O22-H40 179°; C3 on C4 equatorial; C9 on C8 equatorial; C20 on C19 equatorial | 7.56

**O=C(N[C@@H]1CCCc2ncncc21)[C@@H]1CC[C@@H](Cl)C1**

- 1: O1-C2-N3-C4 -2°; C2-N3-C4-C5 -78°; O1-C2-C14-C15 70° | 0.00
- 2: O1-C2-N3-C4 -2°; C2-N3-C4-C5 -140°; O1-C2-C14-C15 58° | 0.18
- 3: O1-C2-N3-C4 -6°; C2-N3-C4-C5 -86°; O1-C2-C14-C15 67° | 0.29
- 4: O1-C2-N3-C4 6°; C2-N3-C4-C5 -150°; O1-C2-C14-C15 47° | 0.39
- 5: O1-C2-N3-C4 -6°; C2-N3-C4-C5 -85°; O1-C2-C14-C15 64° | 1.62